**Conformers (computed, isolated molecules, atoms numbered as in the SMILES, hydrogens last, machine-learned potential, ±0.4 kJ/mol)**

**CC(=O)OCC(C)(C)S**

| conformer | shape | ΔE (kJ/mol) |
| --- | --- | --- |
| 1 | C1-C2-O4-C5 -180°; C2-O4-C5-C6 -180°; O4-C5-C6-C7 -180°; C5-C6-S9-H21 60° | 0.0 |
| 2 | C1-C2-O4-C5 179°; C2-O4-C5-C6 104°; O4-C5-C6-C7 62°; C5-C6-S9-H21 68° | 0.0 |
| 3 | C1-C2-O4-C5 -180°; C2-O4-C5-C6 -178°; O4-C5-C6-C7 61°; C5-C6-S9-H21 -66° | 0.6 |
| 4 | C1-C2-O4-C5 180°; C2-O4-C5-C6 -104°; O4-C5-C6-C7 -179°; C5-C6-S9-H21 57° | 1.1 |
| 5 | C1-C2-O4-C5 -179°; C2-O4-C5-C6 -105°; O4-C5-C6-C7 66°; C5-C6-S9-H21 68° | 1.7 |

**CC(C)(Br)CC#N**

| conformer | shape | ΔE (kJ/mol) |
| --- | --- | --- |
| 1 | C1-C2-C5-C6 -63° | 0.0 |
| 2 | C1-C2-C5-C6 177° | 4.1 |

15
CC(C)(Br)CC#N conformer 1, 0.0 kJ/mol
C -0.6088 1.2095 -0.6792
C -0.3208 0.1759 0.3922
C -0.9738 -1.1580 0.0870
Br -1.0631 0.8402 2.0913
C 1.1851 0.0264 0.6431
C 1.8686 -0.4691 -0.5540
N 2.3747 -0.8584 -1.5178
H -0.1624 2.1697 -0.4281
H -1.6812 1.3444 -0.7967
H -0.1940 0.8660 -1.6285
H -2.0487 -1.0359 -0.0241
H -0.5682 -1.5501 -0.8475
H -0.7854 -1.8786 0.8807
H 1.3624 -0.6693 1.4620
H 1.6156 0.9875 0.9197

15
CC(C)(Br)CC#N conformer 2, 4.1 kJ/mol
C 1.1884 -1.1961 -0.0164
C 0.0730 -0.2152 -0.3249
C 0.6034 1.1789 -0.5959
Br -0.8465 -0.8442 -1.9482
C -0.9481 -0.2307 0.8151
C -2.0324 0.7354 0.6472
N -2.8744 1.5183 0.5303
H 1.7165 -0.8673 0.8812
H 1.8975 -1.2348 -0.8397
H 0.7981 -2.1978 0.1531
H 1.0827 1.5607 0.3084
H 1.3411 1.1532 -1.3947
H -0.1975 1.8581 -0.8786
H -1.3759 -1.2267 0.9185
H -0.4257 0.0083 1.7446

**CC(C)(Br)CC(=O)O**

| conformer | shape | ΔE (kJ/mol) |
| --- | --- | --- |
| 1 | C1-C2-C5-C6 64°; C2-C5-C6-O7 -1°; C5-C6-O8-H17 180° | 0.0 |
| 2 | C1-C2-C5-C6 -58°; C2-C5-C6-O7 -73°; C5-C6-O8-H17 -180° | 3.3 |
| 3 | C1-C2-C5-C6 -62°; C2-C5-C6-O7 61°; C5-C6-O8-H17 179° | 3.8 |
| 4 | C1-C2-C5-C6 -69°; C2-C5-C6-O7 -120°; C5-C6-O8-H17 -180° | 7.9 |

17
CC(C)(Br)CC(=O)O conformer 1, 0.0 kJ/mol
C 0.1855 -0.8162 1.5249
C -0.5128 -0.6497 0.1887
C 0.1360 -1.4779 -0.9041
Br -2.3608 -1.3328 0.4123
C -0.6922 0.8116 -0.2062
C 0.5891 1.5718 -0.4408
O 1.7143 1.1587 -0.3379
O 0.3163 2.8426 -0.7980
H 0.1912 -1.8635 1.8190
H 1.2137 -0.4688 1.4327
H -0.3165 -0.2426 2.3024
H 1.1612 -1.1378 -1.0453
H 0.1478 -2.5287 -0.6232
H -0.4061 -1.3783 -1.8431
H -1.2871 0.8882 -1.1170
H -1.2483 1.3462 0.5650
H 1.1686 3.2772 -0.9294

17
CC(C)(Br)CC(=O)O conformer 2, 3.3 kJ/mol
C -0.9092 -1.2964 -0.0124
C -0.0584 -0.3014 -0.7795
C -0.8705 0.8871 -1.2562
Br 0.6265 -1.2273 -2.3867
C 1.1903 0.1123 0.0088
C 0.8249 0.7247 1.3379
O 0.3546 1.8209 1.4974
O 1.0713 -0.1136 2.3652
H -0.3183 -2.1472 0.3214
H -1.7254 -1.6562 -0.6348
H -1.3376 -0.8043 0.8636
H -0.2611 1.5612 -1.8544
H -1.7122 0.5484 -1.8571
H -1.2450 1.4378 -0.3937
H 1.7450 0.8554 -0.5612
H 1.8212 -0.7564 0.1749
H 0.8040 0.3550 3.1667

17
CC(C)(Br)CC(=O)O conformer 3, 3.8 kJ/mol
C 1.1505 -0.7301 0.9574
C 0.0179 0.2125 0.5981
C -1.0417 0.2393 1.6846
Br 0.7712 2.0368 0.4708
C -0.6414 -0.1069 -0.7437
C 0.2785 -0.0038 -1.9327
O 1.2733 -0.6590 -2.1037
O -0.1531 0.9078 -2.8228
H 1.5759 -0.4466 1.9179
H 0.7494 -1.7430 1.0387
H 1.9291 -0.7297 0.2017
H -0.5983 0.4944 2.6445
H -1.4935 -0.7520 1.7628
H -1.8219 0.9623 1.4563
H -1.4978 0.5454 -0.8949
H -0.9935 -1.1406 -0.6963
H 0.4954 0.9133 -3.5388

17
CC(C)(Br)CC(=O)O conformer 4, 7.9 kJ/mol
C 0.7892 -1.2233 -0.5839
C -0.0455 -0.4565 0.4253
C -1.1904 -1.3132 0.9375
Br 1.1124 -0.0440 1.9718
C -0.6091 0.8653 -0.1027
C 0.3772 1.9747 -0.3594
O 0.3520 3.0477 0.1793
O 1.2906 1.6600 -1.3029
H 1.1312 -2.1580 -0.1443
H 0.1669 -1.4549 -1.4515
H 1.6482 -0.6520 -0.9179
H -0.8136 -2.2501 1.3417
H -1.8641 -1.5387 0.1078
H -1.7520 -0.7974 1.7135
H -1.3298 1.2609 0.6082
H -1.1282 0.6470 -1.0403
H 1.8649 2.4325 -1.3823

**CC(C)(Br)CC(N)=O**

| conformer | shape | ΔE (kJ/mol) |
| --- | --- | --- |
| 1 | C1-C2-C5-C6 169°; C2-C5-C6-N7 86°; C5-C6-N7-H17 -171° | 0.0 |
| 2 | C1-C2-C5-C6 64°; C2-C5-C6-N7 180°; C5-C6-N7-H17 179° | 2.6 |
| 3 | C1-C2-C5-C6 55°; C2-C5-C6-N7 -120°; C5-C6-N7-H17 -5° | 3.3 |
| 4 | C1-C2-C5-C6 -174°; C2-C5-C6-N7 -80°; C5-C6-N7-H17 1° | 16.4 |

18
CC(C)(Br)CC(N)=O conformer 1, 0.0 kJ/mol
C -1.4673 0.0615 -1.5551
C -0.6498 0.1791 -0.2820
C -0.2205 1.6090 -0.0207
Br -1.8599 -0.3604 1.2029
C 0.5290 -0.7950 -0.3288
C 1.5686 -0.5933 0.7582
N 1.3214 -1.2224 1.9378
O 2.5705 0.0693 0.5643
H -2.3492 0.6965 -1.5056
H -1.7841 -0.9654 -1.7265
H -0.8521 0.3836 -2.3973
H -1.0825 2.2726 -0.0358
H 0.2849 1.7078 0.9368
H 0.4786 1.9135 -0.8014
H 0.1536 -1.8180 -0.3280
H 1.0494 -0.6171 -1.2704
H 1.9199 -0.9850 2.7093
H 0.3893 -1.5363 2.1423

18
CC(C)(Br)CC(N)=O conformer 2, 2.6 kJ/mol
C 0.2446 -1.3941 1.2382
C -0.2199 0.0254 0.9756
C -1.7178 0.1083 0.7549
Br 0.1822 1.0753 2.6152
C 0.5775 0.7154 -0.1255
C 0.4390 0.0924 -1.5077
N 1.1555 0.7384 -2.4651
O -0.2394 -0.8835 -1.7633
H -0.2757 -1.8072 2.0998
H 1.3153 -1.4247 1.4345
H 0.0236 -2.0003 0.3611
H -2.2491 -0.2990 1.6126
H -2.0349 1.1401 0.6114
H -1.9715 -0.4704 -0.1320
H 0.2709 1.7609 -0.1938
H 1.6367 0.7151 0.1398
H 1.1295 0.3799 -3.4016
H 1.7335 1.5280 -2.2542

18
CC(C)(Br)CC(N)=O conformer 3, 3.3 kJ/mol
C 1.5937 0.3347 -0.1064
C 0.4421 -0.3929 -0.7743
C -0.1437 0.4083 -1.9201
Br 1.1760 -2.0658 -1.5468
C -0.6115 -0.8436 0.2411
C -1.1330 0.3131 1.0778
N -0.9277 0.1904 2.4152
O -1.6833 1.2856 0.5973
H 2.0187 -0.2557 0.7038
H 1.2281 1.2798 0.2998
H 2.3784 0.5493 -0.8283
H 0.6357 0.6669 -2.6342
H -0.9150 -0.1602 -2.4358
H -0.5928 1.3163 -1.5208
H -1.4580 -1.2832 -0.2861
H -0.1800 -1.6104 0.8831
H -0.5285 -0.6345 2.8166
H -1.2991 0.9019 3.0182

18
CC(C)(Br)CC(N)=O conformer 4, 16.4 kJ/mol
C -2.0171 -0.6501 0.3655
C -0.7716 -0.0149 -0.2286
C -0.0676 -0.9831 -1.1631
Br -1.3638 1.5191 -1.3148
C 0.1183 0.5052 0.9036
C 1.3489 1.2968 0.4983
N 2.4236 0.5599 0.1012
O 1.3837 2.5084 0.5487
H -1.7260 -1.5062 0.9784
H -2.5569 0.0585 0.9900
H -2.6817 -0.9974 -0.4228
H -0.7623 -1.3455 -1.9177
H 0.7736 -0.5159 -1.6679
H 0.2901 -1.8423 -0.5883
H -0.4689 1.1628 1.5403
H 0.4206 -0.3650 1.4949
H 2.4051 -0.4396 0.0645
H 3.2522 1.0495 -0.1820

**CC(C)(Br)CCc1ccccc1**

| conformer | shape | ΔE (kJ/mol) |
| --- | --- | --- |
| 1 | C1-C2-C5-C6 -53°; C2-C5-C6-C7 -176°; C5-C6-C7-C8 -88° | 0.0 |
| 2 | C1-C2-C5-C6 64°; C2-C5-C6-C7 180°; C5-C6-C7-C8 -88° | 3.3 |
| 3 | C1-C2-C5-C6 -171°; C2-C5-C6-C7 -68°; C5-C6-C7-C8 120° | 4.3 |
| 4 | C1-C2-C5-C6 54°; C2-C5-C6-C7 66°; C5-C6-C7-C8 -119° | 6.3 |
| 5 | C1-C2-C5-C6 -53°; C2-C5-C6-C7 179°; C5-C6-C7-C8 -167° | 6.4 |

**CC(C)(Br)C[N+](=O)[O-]**

| conformer | shape | ΔE (kJ/mol) |
| --- | --- | --- |
| 1 | C1-C2-C5-N6 64°; C2-C5-N6-O7 -89° | 0.0 |
| 2 | C1-C2-C5-N6 61°; C2-C5-N6-O7 -72° | 6.4 |

16
CC(C)(Br)C[N+](=O)[O-] conformer 1, 0.0 kJ/mol
C -0.0476 -0.9635 1.2531
C -0.5035 0.1636 0.3470
C -1.2853 -0.3453 -0.8486
Br -1.6966 1.3342 1.3935
C 0.6374 1.1003 -0.0499
N 1.6490 0.3642 -0.8731
O 2.5511 -0.2042 -0.2759
O 1.4884 0.3569 -2.0842
H 0.4902 -0.5826 2.1185
H -0.9089 -1.5326 1.5951
H 0.6154 -1.6307 0.7013
H -1.6282 0.4741 -1.4761
H -0.6514 -0.9984 -1.4494
H -2.1474 -0.9143 -0.5087
H 1.1633 1.4645 0.8260
H 0.2741 1.9137 -0.6686

16
CC(C)(Br)C[N+](=O)[O-] conformer 2, 6.4 kJ/mol
C 0.1542 -0.8350 -1.2745
C -0.4329 0.0355 -0.1794
C -1.5670 -0.6773 0.5398
Br -1.1819 1.6502 -1.0156
C 0.5761 0.4739 0.8760
N 1.7053 1.2823 0.3294
O 2.5431 0.6879 -0.3353
O 1.7194 2.4739 0.5843
H -0.6393 -1.1471 -1.9501
H 0.6022 -1.7230 -0.8244
H 0.9202 -0.3161 -1.8414
H -1.1815 -1.5802 1.0180
H -2.0180 -0.0404 1.2980
H -2.3350 -0.9651 -0.1741
H 0.1024 1.0911 1.6317
H 1.0326 -0.4106 1.3178